Reaction thermochemistry, calculated (gas phase, 298.15 K, ±4 kJ/mol)

reaction                                                                                                       type                                             reaction enthalpy (kJ/mol)  Gibbs energy of reaction (kJ/mol)
CCc1c[nH]c2cc(CO)ccc12 + chlorine, ClCl ⇌ CC(Cl)c1c[nH]c2cc(CO)ccc12 + hydrogen chloride, Cl                   chlorination of a saturated carbon               -127.8                      -124.3
CCc1c[nH]c2cc(CO)ccc12 + chlorine, ClCl ⇌ CCc1c(Cl)[nH]c2cc(CO)ccc12 + hydrogen chloride, Cl                   chlorination of the aromatic ring                -119.2                      -118.4
CCc1c[nH]c2cc(Cl)ccc12 + nitric acid, O[N+](=O)[O-] ⇌ CCc1c([N+](=O)[O-])[nH]c2cc(Cl)ccc12 + water, O          nitration of the aromatic ring with nitric acid  -127.9                      -120.8
CCc1c[nH]c2cc(Cl)ccc12 + nitric acid, O[N+](=O)[O-] ⇌ CCc1c[nH]c2cc(Cl)cc([N+](=O)[O-])c12 + water, O          nitration of the aromatic ring with nitric acid  -112.4                      -104.4
CCc1c[nH]c2cc(N(C)C)ccc12 + chlorine, ClCl ⇌ CN(C)c1ccc2c(CCCl)c[nH]c2c1 + hydrogen chloride, Cl               chlorination of a saturated carbon               -122.6                      -121.0
CCc1c[nH]c2cc(N(C)C)ccc12 + chlorine, ClCl ⇌ CCc1c(Cl)[nH]c2cc(N(C)C)ccc12 + hydrogen chloride, Cl             chlorination of the aromatic ring                -119.1                      -119.1
CCc1c[nH]c2cc(N)ccc12 + nitric acid, O[N+](=O)[O-] ⇌ CCc1c[nH]c2c([N+](=O)[O-])c(N)ccc12 + water, O            nitration of the aromatic ring with nitric acid  -155.8                      -146.9
CCc1c[nH]c2cc(N)ccc12 + nitric acid, O[N+](=O)[O-] ⇌ CCc1c([N+](=O)[O-])[nH]c2cc(N)ccc12 + water, O            nitration of the aromatic ring with nitric acid  -137.1                      -129.7
CCc1c[nH]c2cc(S)ccc12 + nitric acid, O[N+](=O)[O-] ⇌ CCc1c[nH]c2cc(S)cc([N+](=O)[O-])c12 + water, O            nitration of the aromatic ring with nitric acid  -115.7                      -107.5
CCc1c[nH]c2cc(S)ccc12 + chlorine, ClCl ⇌ CC(Cl)c1c[nH]c2cc(S)ccc12 + hydrogen chloride, Cl                     chlorination of a saturated carbon               -128.1                      -124.4
CCc1c[nH]c2cc(SC)ccc12 + chlorine, ClCl ⇌ CCc1c[nH]c2c(Cl)c(SC)ccc12 + hydrogen chloride, Cl                   chlorination of the aromatic ring                -123.8                      -122.2
CCc1c[nH]c2cc(SC)ccc12 + nitric acid, O[N+](=O)[O-] ⇌ CCc1c[nH]c2cc(SC)c([N+](=O)[O-])cc12 + water, O          nitration of the aromatic ring with nitric acid  -114.1                      -108.0
CCc1ccc2c(Br)c[nH]c2c1 + chlorine, ClCl ⇌ CCc1cc2[nH]cc(Br)c2cc1Cl + hydrogen chloride, Cl                     chlorination of the aromatic ring                -122.9                      -119.2
CCc1ccc2c(Br)c[nH]c2c1 + chlorine, ClCl ⇌ CC(Cl)c1ccc2c(Br)c[nH]c2c1 + hydrogen chloride, Cl                   chlorination of a saturated carbon               -126.8                      -122.8
CCc1ccc2c(C#N)c[nH]c2c1 + nitric acid, O[N+](=O)[O-] ⇌ CCc1cc2[nH]cc(C#N)c2cc1[N+](=O)[O-] + water, O          nitration of the aromatic ring with nitric acid  -114.3                      -106.3
CCc1ccc2c(C#N)c[nH]c2c1 + chlorine, ClCl ⇌ N#Cc1c[nH]c2cc(CCCl)ccc12 + hydrogen chloride, Cl                   chlorination of a saturated carbon               -120.0                      -117.4
CCc1ccc2c(C(=O)O)c[nH]c2c1 + chlorine, ClCl ⇌ CCc1cc2[nH]cc(C(=O)O)c2cc1Cl + hydrogen chloride, Cl             chlorination of the aromatic ring                -123.0                      -119.5
CCc1ccc2c(C(=O)O)c[nH]c2c1 + nitric acid, O[N+](=O)[O-] ⇌ CCc1cc([N+](=O)[O-])c2c(C(=O)O)c[nH]c2c1 + water, O  nitration of the aromatic ring with nitric acid  -100.8                      -93.8
CCc1ccc2c(C(=O)OC)c[nH]c2c1 + methane, C ⇌ ethane, CC + COC(=O)c1c[nH]c2cc(C)ccc12                             exchange of groups with methane                  11.0                        5.1
CCc1ccc2c(C(=O)OC)c[nH]c2c1 + water, O ⇌ CCc1ccc2c(C(=O)O)c[nH]c2c1 + methanol, CO                             hydrolysis of the C(=O)-O bond                   18.9                        13.7
CCc1ccc2c(C(C)(C)C)c[nH]c2c1 + chlorine, ClCl ⇌ CCc1ccc2c(C(C)(C)C)c(Cl)[nH]c2c1 + hydrogen chloride, Cl       chlorination of the aromatic ring                -105.6                      -103.0
CCc1ccc2c(C(C)(C)C)c[nH]c2c1 + methane, C ⇌ ethane, CC + Cc1ccc2c(C(C)(C)C)c[nH]c2c1                           exchange of groups with methane                  10.9                        5.5
CCc1ccc2c(C(C)=O)c[nH]c2c1 + chlorine, ClCl ⇌ CCc1ccc2c(C(=O)CCl)c[nH]c2c1 + hydrogen chloride, Cl             chlorination of a saturated carbon               -104.7                      -100.2
CCc1ccc2c(C(C)=O)c[nH]c2c1 + chlorine, ClCl ⇌ CC(=O)c1c[nH]c2cc(CCCl)ccc12 + hydrogen chloride, Cl             chlorination of a saturated carbon               -121.6                      -118.9